Molecules relaxed and distorted, computed positions (Å). Atoms in the order of the SMILES, hydrogens last

# COC(=O)[C@H](C=O)/C=C/c1cccs1

Relaxed:
24
positions
C 2.627 -3.187 2.266
O 2.130 -2.612 1.050
C 1.617 -1.385 1.194
O 1.505 -0.811 2.243
C 1.232 -0.807 -0.149
C 2.474 -0.199 -0.798
O 3.556 -0.139 -0.276
C 0.180 0.253 -0.035
C -0.837 0.363 -0.898
C -1.862 1.391 -0.880
C -2.941 1.477 -1.724
C -3.773 2.594 -1.456
C -3.311 3.341 -0.411
S -1.869 2.694 0.249
H 3.425 -2.570 2.668
H 1.828 -3.264 3.000
H 2.996 -4.168 1.994
H 0.897 -1.606 -0.814
H 2.292 0.218 -1.803
H 0.307 0.957 0.779
H -0.946 -0.372 -1.690
H -3.123 0.757 -2.508
H -4.668 2.834 -2.009
H -3.737 4.237 0.007

43.8 kJ/mol higher:
24
positions
C 2.611 -3.194 2.288
O 2.200 -2.635 1.050
C 1.652 -1.392 1.177
O 1.492 -0.808 2.279
C 1.253 -0.830 -0.148
C 2.506 -0.178 -0.812
O 3.537 -0.132 -0.265
C 0.178 0.247 -0.007
C -0.837 0.377 -0.906
C -1.881 1.387 -0.878
C -2.945 1.483 -1.759
C -3.764 2.598 -1.424
C -3.326 3.338 -0.397
S -1.857 2.695 0.229
H 3.418 -2.595 2.700
H 1.837 -3.262 3.009
H 3.014 -4.187 1.980
H 0.892 -1.608 -0.830
H 2.270 0.222 -1.828
H 0.299 0.938 0.761
H -0.952 -0.356 -1.674
H -3.099 0.791 -2.519
H -4.635 2.806 -1.994
H -3.785 4.225 -0.027

# COCc1cccc(OO)c1

Relaxed:
21
positions
C -1.187 -2.378 -0.945
O -1.985 -1.527 -0.152
C -1.313 -1.110 1.018
C -0.156 -0.181 0.740
C 1.091 -0.402 1.306
C 2.139 0.481 1.047
C 1.948 1.575 0.222
C 0.690 1.778 -0.346
O 0.618 2.895 -1.146
O -0.716 3.058 -1.667
C -0.365 0.919 -0.097
H -0.283 -1.873 -1.295
H -1.788 -2.674 -1.800
H -0.895 -3.271 -0.384
H -0.956 -1.980 1.581
H -2.065 -0.601 1.620
H 1.248 -1.262 1.944
H 3.112 0.311 1.487
H 2.747 2.269 0.007
H -0.551 2.886 -2.600
H -1.332 1.089 -0.540

15.2 kJ/mol higher:
21
positions
C -1.187 -2.378 -0.945
O -1.985 -1.527 -0.152
C -1.313 -1.110 1.018
C -0.156 -0.181 0.740
C 1.091 -0.402 1.306
C 2.139 0.481 1.047
C 1.948 1.575 0.222
C 0.690 1.778 -0.346
O 0.618 2.895 -1.146
O -0.716 3.058 -1.667
C -0.365 0.919 -0.097
H -0.283 -1.873 -1.295
H -1.788 -2.674 -1.800
H -0.895 -3.271 -0.384
H -0.956 -1.980 1.581
H -2.065 -0.601 1.620
H 1.248 -1.262 1.944
H 3.033 0.325 1.452
H 2.747 2.269 0.007
H -0.551 2.886 -2.600
H -1.332 1.089 -0.540

# C#CCCOC(=O)CC(C)(C)C

Relaxed:
28
positions
C -2.053 0.660 -3.147
C -1.198 -0.181 -3.025
C -0.174 -1.211 -2.863
C -0.536 -2.240 -1.803
O -0.679 -1.646 -0.508
C 0.476 -1.393 0.142
O 1.561 -1.644 -0.322
C 0.233 -0.759 1.483
C 0.378 0.778 1.476
C 0.082 1.263 2.892
C -0.621 1.405 0.507
C 1.798 1.185 1.091
H -2.801 1.405 -3.254
H 0.781 -0.754 -2.606
H -0.035 -1.736 -3.811
H -1.505 -2.685 -2.012
H 0.231 -3.010 -1.762
H -0.768 -1.021 1.822
H 0.965 -1.179 2.172
H 0.168 2.349 2.946
H -0.930 0.988 3.197
H 0.784 0.833 3.608
H -0.562 2.492 0.565
H -1.642 1.105 0.747
H -0.427 1.114 -0.525
H 1.896 2.270 1.138
H 2.529 0.748 1.773
H 2.050 0.862 0.083

535.5 kJ/mol higher:
28
positions
C -2.194 0.626 -3.046
C -1.342 -0.086 -2.992
C -0.231 -1.129 -2.872
C -0.497 -2.129 -1.694
O -0.674 -1.659 -0.533
C 0.645 -1.247 0.122
O 1.621 -1.561 -0.524
C 0.170 -0.744 1.421
C 0.331 0.800 1.291
C 0.104 1.264 2.915
C -0.694 1.485 0.607
C 1.870 1.228 1.112
H -2.774 1.350 -3.267
H 0.874 -0.863 -2.568
H 0.049 -1.766 -3.817
H -1.425 -2.682 -2.033
H 0.276 -3.021 -1.680
H -0.747 -0.965 1.722
H 0.834 -1.078 2.215
H 0.215 2.365 2.974
H -0.813 0.983 3.031
H 0.837 0.793 3.677
H -0.527 2.543 0.559
H -1.771 1.204 0.708
H -0.430 1.139 -0.548
H 1.809 2.334 1.042
H 2.455 0.775 1.739
H 2.073 0.893 0.110

# CN(C)c1ccccc1

789.0 kJ/mol higher:
20
positions
C 1.223 -1.580 -1.279
N -0.121 -1.284 -0.610
C -1.116 -1.585 -1.403
C 0.030 -0.126 0.329
C 1.194 0.596 0.720
C 1.280 1.683 1.511
C 0.030 2.063 1.709
C -1.325 1.870 1.386
C -1.423 0.673 0.303
H 0.873 -2.553 -1.772
H 1.850 -1.956 -0.459
H 1.592 -0.762 -1.827
H -1.506 -0.610 -2.104
H -0.995 -2.751 -1.688
H -1.980 -1.787 -0.593
H 2.157 0.123 0.403
H 2.169 2.231 1.744
H -0.003 3.361 2.357
H -2.151 2.243 1.467
H -2.395 0.126 0.138

Relaxed:
20
positions
C 1.218 -1.627 -1.218
N -0.021 -1.219 -0.591
C -1.232 -1.538 -1.318
C -0.009 -0.045 0.154
C 1.199 0.516 0.605
C 1.201 1.661 1.390
C 0.015 2.290 1.744
C -1.182 1.755 1.286
C -1.201 0.611 0.499
H 1.035 -2.531 -1.793
H 1.969 -1.862 -0.467
H 1.628 -0.862 -1.889
H -1.522 -0.753 -2.026
H -1.075 -2.462 -1.866
H -2.060 -1.702 -0.630
H 2.142 0.060 0.348
H 2.148 2.063 1.723
H 0.023 3.181 2.354
H -2.120 2.232 1.536
H -2.152 0.232 0.158